**Bond lengths and angles of CC(=O)CC1CCC1, computed (isolated molecules, atoms numbered as in the SMILES, hydrogens last)**

bond: length (Å)
- C1-C2: 1.508
- C2=O3: 1.212
- C2-C4: 1.514
- C4-C5: 1.509
- C5-C6: 1.545
- C6-C7: 1.545
- C7-C8: 1.545
- C8-C5: 1.544

angle: value (degrees)
- C1-C2-O3: 121.8
- C1-C2-C4: 116.3
- O3-C2-C4: 121.9
- C2-C4-C5: 113.8
- C4-C5-C6: 118.4
- C4-C5-C8: 119.2
- C6-C5-C8: 88.1
- C5-C6-C7: 88.1
- C6-C7-C8: 88.1
- C7-C8-C5: 88.2